Relaxed molecules, calculated positions (Å). Atoms in the order of the SMILES, hydrogens last

N=C(CB(O)O)OCCN

Double bond: N1=C2

Angles: N1–C2–C3 129°, N1–C2–O7 120°, C3–C2–O7 110°, C2–C3–B4 114°, C3–B4–O5 118°, C3–B4–O6 123°, O5–B4–O6 120°, C2–O7–C8 116°, O7–C8–C9 108°, C8–C9–N10 116°

atom x y z
N1 -1.691 0.122 -1.696
C2 -0.765 0.610 -0.981
C3 -0.580 2.012 -0.491
B4 -0.579 2.141 1.092
O5 -1.013 3.310 1.634
O6 -0.142 1.144 1.906
O7 0.236 -0.189 -0.523
C8 0.162 -1.571 -0.899
C9 1.400 -2.257 -0.364
N10 1.569 -2.248 1.081
H11 -2.349 0.851 -1.950
H12 -1.333 2.664 -0.928
H13 0.397 2.365 -0.837
H14 -0.940 3.304 2.591
H15 0.141 0.387 1.381
H16 0.102 -1.641 -1.985
H17 -0.752 -2.001 -0.485
H18 2.282 -1.799 -0.810
H19 1.373 -3.293 -0.705
H20 0.746 -2.603 1.549
H21 1.736 -1.312 1.421

CC[C@@H]1C[C@H]1/C=C\C(C)C

Double bond: C6=C7

Angles: C1–C2–C3 112°, C2–C3–C4 121°, C2–C3–C5 119°, C4–C3–C5 61°, C3–C4–C5 60°, C3–C5–C4 59°, C3–C5–C6 119°, C4–C5–C6 119°, C5–C6–C7 127°, C6–C7–C8 127°, C7–C8–C9 110°, C7–C8–C10 110°, C9–C8–C10 111°

atom x y z
C1 -1.652 -2.564 1.064
C2 -2.613 -1.515 0.519
C3 -2.160 -0.115 0.833
C4 -2.530 1.021 -0.064
C5 -1.102 0.519 -0.039
C6 -0.065 1.354 0.589
C7 1.231 1.409 0.260
C8 1.923 0.630 -0.820
C9 2.732 -0.515 -0.209
C10 2.828 1.547 -1.639
H11 -1.986 -3.573 0.830
H12 -0.656 -2.427 0.640
H13 -1.565 -2.482 2.148
H14 -2.701 -1.620 -0.565
H15 -3.614 -1.677 0.927
H16 -2.079 0.117 1.889
H17 -2.717 1.990 0.377
H18 -3.121 0.797 -0.940
H19 -0.800 -0.074 -0.891
H20 -0.408 1.973 1.414
H21 1.873 2.065 0.841
H22 1.176 0.200 -1.489
H23 3.264 -1.071 -0.982
H24 2.085 -1.203 0.333
H25 3.470 -0.124 0.494
H26 2.259 2.354 -2.100
H27 3.592 1.993 -1.000
H28 3.335 0.990 -2.427

CSc1ccnc(O)c1

Aromatic bonds: C3:C4, C3:C9, C4:C5, C5:N6, N6:C7, C7:C9

Angles: C1–S2–C3 103°, S2–C3–C4 117°, S2–C3–C9 125°, C4–C3–C9 118°, C3–C4–C5 118°, C4–C5–N6 124°, C5–N6–C7 116°, N6–C7–O8 117°, N6–C7–C9 125°, O8–C7–C9 117°, C3–C9–C7 118°

atom x y z
C1 0.397 -2.581 1.185
S2 0.685 -2.120 -0.526
C3 0.245 -0.429 -0.544
C4 0.356 0.246 -1.771
C5 0.015 1.579 -1.820
N6 -0.420 2.283 -0.761
C7 -0.516 1.627 0.380
O8 -0.952 2.314 1.456
C9 -0.202 0.278 0.561
H10 0.651 -3.637 1.249
H11 -0.647 -2.449 1.458
H12 1.040 -2.020 1.857
H13 0.700 -0.267 -2.657
H14 0.087 2.128 -2.749
H15 -1.122 3.210 1.143
H16 -0.319 -0.161 1.538

c1csc(C2CC2)c1

Aromatic bonds: C1:C2, C1:C8, C2:S3, S3:C4, C4:C8

Angles: C2–C1–C8 112°, C1–C2–S3 111°, C2–S3–C4 92°, S3–C4–C5 121°, S3–C4–C8 110°, C5–C4–C8 129°, C4–C5–C6 120°, C4–C5–C7 119°, C6–C5–C7 60°, C5–C6–C7 60°, C5–C7–C6 60°, C1–C8–C4 113°

atom x y z
C1 -2.536 0.010 0.237
C2 -2.365 -0.607 1.441
S3 -0.712 -0.669 1.885
C4 -0.220 0.150 0.450
C5 1.207 0.446 0.200
C6 2.124 -0.646 -0.290
C7 1.713 0.462 -1.215
C8 -1.305 0.444 -0.329
H9 -3.499 0.152 -0.228
H10 -3.117 -1.028 2.086
H11 1.656 1.166 0.871
H12 1.681 -1.617 -0.447
H13 3.138 -0.653 0.081
H14 2.446 1.208 -1.477
H15 1.008 0.219 -1.995
H16 -1.219 0.963 -1.272